**Electron affinities of radicals, computed (isolated molecules, 298.15 K, machine-learned potential, ±0.5 kcal/mol)**

radical: anion | electron affinity (kcal/mol)
O=C(OC[S])c1cccc(Br)c1: O=C(OC[S-])c1cccc(Br)c1 | 60.6